Electron affinities of radicals (calculated, isolated molecules, 298.15 K, ±1.8 kJ/mol)

radical	anion	electron affinity (kJ/mol)
[CH2]C(=O)C(=C)C=C	C=CC(=C)C([CH2-])=O	196